**Calculated geometry (gas phase, Å, at the energy minimum)**

**OB(O)[C@@H]1CN[C@H]2O[C@H]21, C4H8BNO3**

Rotational constants (GHz): 3.211, 1.280, 1.145

17
OB(O)[C@@H]1CN[C@H]2O[C@H]21
O -1.0189 2.0707 -1.7664
B -0.9063 1.1071 -0.8131
O -1.8465 1.0228 0.1681
C 0.3243 0.1048 -0.8441
C -0.1206 -1.3068 -0.4109
N -0.1869 -1.1903 1.0625
C 0.9151 -0.3579 1.4230
O 2.1450 -0.5927 0.7145
C 1.2655 0.4726 0.2858
H -1.7986 2.6135 -1.6259
H -1.6381 0.3012 0.7796
H 0.8202 0.0958 -1.8130
H 0.6202 -2.0431 -0.7183
H -1.0937 -1.5931 -0.8049
H -0.1672 -2.0906 1.5221
H 1.0129 -0.0832 2.4621
H 1.6733 1.4692 0.3790

**N#CCNC(=O)CC#N, C5H5N3O**

Rotational constants (GHz): 2.675, 0.976, 0.796

14
N#CCNC(=O)CC#N
N 1.4615 2.5884 2.0319
C 0.5963 2.1994 1.3723
C -0.4854 1.7076 0.5051
N -0.1191 0.4987 -0.1926
C -0.5180 -0.7076 0.2829
O -1.2411 -0.8470 1.2456
C -0.0210 -1.9374 -0.4738
C 0.7955 -1.6402 -1.6448
N 1.4357 -1.3222 -2.5535
H -0.7454 2.4871 -0.2072
H -1.3553 1.4838 1.1185
H 0.5435 0.5456 -0.9482
H 0.5487 -2.5418 0.2300
H -0.8959 -2.5145 -0.7662

**CC(=O)N[C@@H](CCc1cccnc1)c1cc2ccccc2cn1, C19H19N3O**

Rotational constants (GHz): 0.318, 0.193, 0.132

42
CC(=O)N[C@@H](CCc1cccnc1)c1cc2ccccc2cn1
C -1.3302 -2.4161 4.2157
C -1.0804 -2.2287 2.7406
O -1.0777 -3.1717 1.9602
N -0.8545 -0.9587 2.3349
C -0.6596 -0.6499 0.9332
C -2.0012 -0.6698 0.1881
C -1.8731 -0.5204 -1.3246
C -0.9866 -1.5455 -1.9874
C -0.8640 -2.8560 -1.5294
C -0.0387 -3.7336 -2.2200
C 0.6405 -3.2777 -3.3425
N 0.5510 -2.0241 -3.7940
C -0.2465 -1.1956 -3.1171
C 0.0179 0.6879 0.8074
C 0.9732 0.9218 -0.1478
C 1.5307 2.2144 -0.2785
C 2.5110 2.5457 -1.2453
C 3.0035 3.8237 -1.3126
C 2.5467 4.8240 -0.4228
C 1.5989 4.5273 0.5216
C 1.0741 3.2162 0.6079
C 0.0947 2.8516 1.5638
N -0.4220 1.6501 1.6681
H -1.2210 -1.4966 4.7862
H -2.3367 -2.8064 4.3505
H -0.6326 -3.1608 4.5908
H -0.9567 -0.1813 2.9655
H -0.0121 -1.4208 0.5172
H -2.4938 -1.6103 0.4359
H -2.6215 0.1378 0.5819
H -2.8736 -0.5810 -1.7597
H -1.4950 0.4746 -1.5699
H -1.3720 -3.1839 -0.6314
H 0.0842 -4.7540 -1.8870
H 1.2905 -3.9397 -3.9000
H -0.3015 -0.1794 -3.4941
H 1.2956 0.1222 -0.8029
H 2.8596 1.7809 -1.9262
H 3.7498 4.0744 -2.0530
H 2.9503 5.8240 -0.4925
H 1.2432 5.2851 1.2072
H -0.2644 3.6005 2.2620

**FC(F)(F)C[C@@H](Br)CCl, C4H5BrClF3**

Rotational constants (GHz): 0.861, 0.747, 0.436

14
FC(F)(F)C[C@@H](Br)CCl
F 0.6085 -2.5443 -0.3991
C 1.2866 -1.4253 -0.1427
F 2.3016 -1.7533 0.6654
F 1.8172 -1.0084 -1.3005
C 0.4470 -0.3472 0.4935
C -0.6172 0.2462 -0.4100
Br -2.1483 -0.9517 -0.5931
C -1.1764 1.5459 0.1326
Cl 0.0856 2.8112 0.1436
H 0.0076 -0.7479 1.4055
H 1.1417 0.4486 0.7646
H -0.2403 0.3925 -1.4179
H -1.5307 1.4262 1.1528
H -1.9830 1.9076 -0.4947

**CC(=O)N[C@@H](O)/C=C/C(=O)c1ccc(Cl)cc1, C12H12ClNO3**

Rotational constants (GHz): 1.377, 0.121, 0.114

29
CC(=O)N[C@@H](O)/C=C/C(=O)c1ccc(Cl)cc1
C -1.2981 4.4412 -3.1142
C -1.8840 3.1651 -2.5746
O -2.8686 2.6362 -3.0685
N -1.2674 2.6211 -1.4899
C -1.7358 1.3354 -1.0036
O -1.6065 0.3264 -1.9680
C -0.9625 0.9778 0.2220
C -0.2588 -0.1472 0.3478
C 0.5119 -0.4053 1.5941
O 0.6415 0.4583 2.4439
C 1.1476 -1.7426 1.7766
C 2.1113 -1.8784 2.7789
C 2.7354 -3.0944 3.0006
C 2.3786 -4.1889 2.2188
Cl 3.1538 -5.7095 2.4881
C 1.4136 -4.0831 1.2276
C 0.8046 -2.8538 1.0060
H -2.0713 5.2056 -3.0996
H -0.4390 4.7872 -2.5449
H -1.0088 4.2795 -4.1499
H -0.3424 2.9275 -1.2438
H -2.7916 1.4678 -0.7513
H -2.1944 0.5871 -2.6870
H -0.9800 1.6903 1.0385
H -0.2381 -0.8568 -0.4646
H 2.3611 -1.0127 3.3750
H 3.4900 -3.2040 3.7650
H 1.1478 -4.9488 0.6400
H 0.0500 -2.7810 0.2369

**C[C@@H](CN)OC(=O)C[C@@H]1CO1, C7H13NO3**

Rotational constants (GHz): 1.718, 0.741, 0.622

24
C[C@@H](CN)OC(=O)C[C@@H]1CO1
C -0.9187 2.5283 -1.3230
C -0.2493 1.1826 -1.4585
C 1.2481 1.2104 -1.1977
N 1.5243 1.6692 0.1602
O -0.8630 0.3263 -0.4589
C -0.7805 -0.9916 -0.6642
O -0.3553 -1.5118 -1.6656
C -1.2158 -1.7556 0.5621
C 0.0244 -2.2374 1.2679
C 0.1633 -2.1496 2.7182
O 0.8256 -1.2108 1.8628
H -1.9933 2.4331 -1.4638
H -0.7163 2.9498 -0.3421
H -0.5282 3.2069 -2.0803
H -0.4351 0.7400 -2.4360
H 1.6540 0.2193 -1.4219
H 1.6927 1.9140 -1.9030
H 1.2398 0.9583 0.8242
H 2.5189 1.7943 0.2831
H -1.8110 -2.6110 0.2475
H -1.7965 -1.1137 1.2199
H 0.6028 -2.9825 0.7344
H -0.6522 -1.7351 3.2971
H 0.8214 -2.8331 3.2375